Calculated acidities of CC(C)(C)CC(O)=CS(C)(=O)=O (gas phase, 298.15 K, ±0.02 eV)

| ion formed | atom | deprotonation enthalpy (eV) |
| --- | --- | --- |
| CC(C)(C)CC([O-])=CS(C)(=O)=O | O | 14.504 |
| [CH2-]S(=O)(=O)C=C(O)CC(C)(C)C | C | 15.666 |